**Conformers of O=[N+]([O-])C/C=N\CCc1ccccc1 (computed, isolated molecules, atoms numbered as in the SMILES, hydrogens last, ±0.4 kJ/mol)**

| conformer | shape | relative energy (kJ/mol) |
| --- | --- | --- |
| 1 | O1-N2-C4-C5 64°; N2-C4-C5-N6 143°; C5-N6-C7-C8 96°; N6-C7-C8-C9 -69°; C7-C8-C9-C10 96° | 0.00 |
| 2 | O1-N2-C4-C5 163°; N2-C4-C5-N6 -140°; C5-N6-C7-C8 100°; N6-C7-C8-C9 -70°; C7-C8-C9-C10 89° | 3.61 |
| 3 | O1-N2-C4-C5 79°; N2-C4-C5-N6 119°; C5-N6-C7-C8 -92°; N6-C7-C8-C9 -179°; C7-C8-C9-C10 78° | 12.27 |
| 4 | O1-N2-C4-C5 -60°; N2-C4-C5-N6 -176°; C5-N6-C7-C8 156°; N6-C7-C8-C9 178°; C7-C8-C9-C10 88° | 13.32 |
| 5 | O1-N2-C4-C5 63°; N2-C4-C5-N6 141°; C5-N6-C7-C8 88°; N6-C7-C8-C9 175°; C7-C8-C9-C10 96° | 14.64 |